Computed geometry and vibrations (isolated molecules, Å, at the energy minimum)

CO[C@@H]1NCC[C@H](OCc2ccccc2)[C@@H]1NN, C13H21N3O2

Harmonic vibrations (cm^-1): 18, 26, 45, 62, 68, 98, 126, 148, 175, 195, 205, 221, 251, 274, 294, 317, 348, 387, 408, 410, 437, 470, 482, 590, 592, 620, 628, 640, 708, 734, 743, 764, 811, 832, 854, 864, 888, 920, 928, 968, 992, 993, 1008, 1008, 1017, 1034, 1048, 1051, 1089, 1099, 1106, 1127, 1130, 1146, 1164, 1172, 1182, 1187, 1197, 1211, 1227, 1234, 1238, 1249, 1267, 1302, 1318, 1322, 1350, 1353, 1367, 1375, 1380, 1390, 1399, 1424, 1443, 1476, 1477, 1487, 1499, 1501, 1508, 1518, 1520, 1525, 1535, 1633, 1657, 1666, 2973, 2992, 3003, 3004, 3011, 3026, 3046, 3048, 3072, 3091, 3096, 3134, 3163, 3180, 3191, 3202, 3208, 3453, 3509, 3558, 3574
Zero-point energy: 9.279 eV
Entropy at 298.15 K (vibrations below 60 cm^-1 counted as 60): 562.0 J/(mol K)
Rotational constants (GHz): 0.684, 0.244, 0.235

39
CO[C@@H]1NCC[C@H](OCc2ccccc2)[C@@H]1NN
H -0.2356 2.7825 -2.9079
H 1.8584 -3.6438 1.6776
H 0.0104 0.7016 2.4374
H -2.1741 0.3381 0.0838
H 2.0987 -0.8245 1.0897
H 0.5721 -5.5734 -1.9215
C 0.2887 -2.3151 -1.0136
C 0.1733 -3.4674 -1.7868
C 1.3649 1.9199 1.2821
H 2.2683 1.3370 1.4671
H 1.5514 1.8244 -0.8575
C -1.1223 2.1985 -2.6437
C 0.8982 -2.3729 0.2369
H -1.3216 2.5266 1.7712
C -1.1376 1.7843 0.9929
H -0.3047 -3.4157 -2.7552
C 1.4264 2.5863 -0.0799
C -0.9814 2.5535 -0.3149
C 1.0483 -1.1391 1.0848
H 2.2739 3.2680 -0.1296
H -2.0008 2.8505 -2.6882
N -2.4811 0.1653 2.0733
H 0.7723 -1.3638 2.1237
H -0.0940 -1.3687 -1.3684
H -1.8431 3.2166 -0.4417
O -0.9993 1.5987 -1.3762
H 1.6579 -5.6806 0.3011
C 0.6658 -4.6801 -1.3204
N 0.2031 3.3654 -0.2589
O 0.2206 -0.1247 0.5722
H 1.3071 2.6914 2.0526
H -2.0063 -0.7266 1.9722
C 1.2768 -4.7400 -0.0714
N -2.3178 0.9453 0.8821
C 1.3898 -3.5918 0.7023
H 0.2632 3.9746 -1.0614
C 0.1339 1.0276 1.3987
H -1.2354 1.3983 -3.3697
H -3.4684 -0.0265 2.1653

CN(O)[C@@]1(OC(F)(F)F)[C@@H]2NCC[C@@H]2[C@@H]1/C=N\O, C9H14F3N3O3

Harmonic vibrations (cm^-1): 52, 65, 76, 89, 102, 130, 139, 157, 186, 204, 218, 230, 243, 258, 315, 334, 349, 373, 392, 434, 448, 483, 506, 534, 575, 586, 615, 637, 671, 694, 731, 771, 803, 848, 850, 876, 888, 904, 915, 934, 960, 976, 1022, 1037, 1059, 1087, 1095, 1122, 1153, 1159, 1162, 1178, 1205, 1212, 1216, 1245, 1246, 1260, 1270, 1273, 1288, 1300, 1321, 1327, 1333, 1346, 1366, 1383, 1406, 1449, 1455, 1490, 1503, 1520, 1531, 1698, 2976, 3052, 3056, 3079, 3096, 3118, 3127, 3134, 3140, 3152, 3222, 3575, 3825, 3846
Zero-point energy: 6.798 eV
Entropy at 298.15 K (vibrations below 60 cm^-1 counted as 60): 545.5 J/(mol K)
Rotational constants (GHz): 0.626, 0.335, 0.312

32
CN(O)[C@@]1(OC(F)(F)F)[C@@H]2NCC[C@@H]2[C@@H]1/C=N\O
C 1.0903 -0.4963 -0.1887
C -2.0086 -0.5056 -0.0246
H 1.7067 -3.1098 -0.7076
N 0.6814 -1.3304 -1.3008
N 0.8327 1.7020 0.8693
C 0.0300 -2.5938 0.5692
O -2.8093 -1.3379 1.8598
H 2.1663 -0.3498 -0.0831
H -1.1504 0.4077 1.6781
C 0.3966 1.8234 -2.2187
H 0.1390 -3.3540 -1.4936
F 1.5218 1.1319 -2.4194
F 0.7460 3.0992 -2.0473
C 0.2217 0.7685 -0.0332
F -0.3235 1.7614 -3.3336
H 0.5017 3.4442 1.9412
H 2.7186 1.9005 0.9020
C 0.0168 2.8775 1.1520
C 0.6899 -2.7105 -0.8105
C -0.8203 -0.0579 0.7536
H -1.0373 -2.7973 0.5158
O -0.3566 1.3542 -1.2150
C 0.2959 -1.1417 0.9703
H 1.2552 -1.1940 -2.1193
H -2.0759 -0.3236 -1.0867
H -0.9606 2.5508 1.4990
H -3.6247 -1.7753 2.1128
N -3.0047 -1.1256 0.4799
O 2.0481 2.1869 0.2773
H -0.1043 3.5082 0.2718
H 0.4672 -3.2898 1.2821
H 0.7504 -1.0232 1.9481